# Effects of one substituent (calculated, gas phase, 298.15 K, ±0.5 kcal/mol)

## Bond dissociation enthalpy

substituent: molecule; product; bond dissociation enthalpy (kcal/mol)
- tert-butyl: CC(C)(C)CSCC(C)(C)C; CC(C)(C)[CH]SCC(C)(C)C + [H]; 92.9
- acetoxy: CC(=O)OCSCC(C)(C)C; CC(=O)OCS[CH]C(C)(C)C + [H]; 94.4
- benzyl: CC(C)(C)CSCCc1ccccc1; CC(C)(C)[CH]SCCc1ccccc1 + [H]; 92.9
- hydroxy: CC(C)(C)CSCO; CC(C)(C)[CH]SCO + [H]; 94.3
- aminomethyl: CC(C)(C)CSCCN; CC(C)(C)[CH]SCCN + [H]; 92.9
- ethyl: CCCSCC(C)(C)C; CCCS[CH]C(C)(C)C + [H]; 92.7
- formyl: CC(C)(C)CSCC=O; CC(C)(C)[CH]SCC=O + [H]; 94.2
- trifluoromethyl: CC(C)(C)CSCC(F)(F)F; CC(C)(C)[CH]SCC(F)(F)F + [H]; 94.5
- 4-aminophenyl: CC(C)(C)CSCc1ccc(N)cc1; CC(C)(C)[CH]SCc1ccc(N)cc1 + [H]; 93.6
- chloro: CC(C)(C)CSCCl; CC(C)(C)[CH]SCCl + [H]; 94.2
- cyclopropyl: CC(C)(C)CSCC1CC1; CC(C)(C)[CH]SCC1CC1 + [H]; 93.0
- isopropyl: CC(C)CSCC(C)(C)C; CC(C)CS[CH]C(C)(C)C + [H]; 92.6
- hydroxymethyl: CC(C)(C)CSCCO; CC(C)(C)[CH]SCCO + [H]; 93.2
- carbamoyl: CC(C)(C)CSCC(N)=O; CC(C)(C)[CH]SCC(N)=O + [H]; 94.1
- acetyl: CC(=O)CSCC(C)(C)C; CC(=O)CS[CH]C(C)(C)C + [H]; 94.0
- mercapto: CC(C)(C)CSCS; CC(C)(C)[CH]SCS + [H]; 94.0
- 4-nitrophenyl: CC(C)(C)CSCc1ccc([N+](=O)[O-])cc1; CC(C)(C)[CH]SCc1ccc([N+](=O)[O-])cc1 + [H]; 93.6
- acetamido: CC(=O)NCSCC(C)(C)C; CC(=O)NCS[CH]C(C)(C)C + [H]; 94.5
- nitro: CC(C)(C)CSC[N+](=O)[O-]; CC(C)(C)[CH]SC[N+](=O)[O-] + [H]; 94.6
- amino: CC(C)(C)CSCN; CC(C)(C)[CH]SCN + [H]; 92.7
- methylsulfonyl: CC(C)(C)CSCS(C)(=O)=O; CC(C)(C)[CH]SCS(C)(=O)=O + [H]; 95.0
- vinyl: C=CCSCC(C)(C)C; C=CCS[CH]C(C)(C)C + [H]; 93.8
- H: CSCC(C)(C)C; CS[CH]C(C)(C)C + [H]; 92.8
- bromo: CC(C)(C)CSCBr; CC(C)(C)[CH]SCBr + [H]; 94.1
- methoxy: COCSCC(C)(C)C; COCS[CH]C(C)(C)C + [H]; 94.2
- methyl: CCSCC(C)(C)C; CCS[CH]C(C)(C)C + [H]; 92.6
- fluoro: CC(C)(C)CSCF; CC(C)(C)[CH]SCF + [H]; 94.4
- phenyl: CC(C)(C)CSCc1ccccc1; CC(C)(C)[CH]SCc1ccccc1 + [H]; 93.6
- cyano: CC(C)(C)CSCC#N; CC(C)(C)[CH]SCC#N + [H]; 95.0
- methoxycarbonyl: COC(=O)CSCC(C)(C)C; COC(=O)CS[CH]C(C)(C)C + [H]; 94.2
- ethynyl: C#CCSCC(C)(C)C; C#CCS[CH]C(C)(C)C + [H]; 94.3
- dimethylamino: CN(C)CSCC(C)(C)C; CN(C)CS[CH]C(C)(C)C + [H]; 92.9
- methylthio: CSCSCC(C)(C)C; CSCS[CH]C(C)(C)C + [H]; 93.9
- carboxy: CC(C)(C)CSCC(=O)O; CC(C)(C)[CH]SCC(=O)O + [H]; 95.1

- methoxycarbonyl: COC(=O)Cc1cccc(OO)c1; COC(=O)Cc1[c]ccc(OO)c1 + [H]; 114.0
- bromo: OOc1cccc(CBr)c1; OOc1cc[c]c(CBr)c1 + [H]; 114.2
- cyclopropyl: OOc1cccc(CC2CC2)c1; OOc1cc[c]c(CC2CC2)c1 + [H]; 113.5
- acetyl: CC(=O)Cc1cccc(OO)c1; CC(=O)Cc1[c]ccc(OO)c1 + [H]; 113.8
- methoxy: COCc1cccc(OO)c1; COCc1[c]ccc(OO)c1 + [H]; 113.8
- carboxy: O=C(O)Cc1cccc(OO)c1; O=C(O)Cc1[c]ccc(OO)c1 + [H]; 113.8
- H: Cc1cccc(OO)c1; Cc1[c]ccc(OO)c1 + [H]; 113.5
- methylsulfonyl: CS(=O)(=O)Cc1cccc(OO)c1; CS(=O)(=O)Cc1[c]ccc(OO)c1 + [H]; 113.9

## Proton affinity

substituent: molecule; product; proton affinity (kcal/mol)
- allyl: C=CCNC(=O)N[SiH3]; C=CCNC(=[OH+])N[SiH3]; 217.6
- cyanomethyl: N#CCNC(=O)N[SiH3]; N#CCNC(=[OH+])N[SiH3]; 204.8
- H: NC(=O)N[SiH3]; NC(=[OH+])N[SiH3]; 209.7
- methyl: CNC(=O)N[SiH3]; CNC(=[OH+])N[SiH3]; 214.1
- hydroxymethyl: O=C(N[SiH3])NCO; OCNC(=[OH+])N[SiH3]; 212.9
- cyclopropyl: O=C(N[SiH3])NC1CC1; [OH+]=C(N[SiH3])NC1CC1; 216.2
- methoxymethyl: COCNC(=O)N[SiH3]; COCNC(=[OH+])N[SiH3]; 217.0